**Bond strengths of CC=C=O (computed, isolated molecules, 298.15 K, ±0.4 kcal/mol)**

bond: radicals formed, bond dissociation enthalpy (kcal/mol)
- C-H: [CH2]C=C=O + [H], 90.1
- C-C: [CH3] + [CH]=C=O, 92.2
- C-H: C[C]=C=O + [H], 100.7